Electron affinities of radicals (calculated, isolated molecules, 298.15 K, machine-learned potential, ±1.8 kJ/mol)

radical: anion | electron affinity (kJ/mol)
[O]CC1=CCC1: [O-]CC1=CCC1 | 188.7